Computed effects of one substituent (gas phase, 298.15 K, from a machine-learned potential, ±2 kJ/mol)

**Addition of water to the C≡N bond with O**

substituent: molecule | product | reaction enthalpy (kJ/mol)
nitro: N#CC(CC(F)F)[N+](=O)[O-] | NC(=O)C(CC(F)F)[N+](=O)[O-] | -109.2
fluoro: N#CC(F)CC(F)F | NC(=O)C(F)CC(F)F | -103.2
hydroxy: N#CC(O)CC(F)F | NC(=O)C(O)CC(F)F | -99.1
benzyl: N#CC(Cc1ccccc1)CC(F)F | NC(=O)C(Cc1ccccc1)CC(F)F | -83.1
H: N#CCCC(F)F | NC(=O)CCC(F)F | -79.8
dimethylamino: CN(C)C(C#N)CC(F)F | CN(C)C(CC(F)F)C(N)=O | -75.7

**Bond dissociation enthalpy**

substituent: molecule | product | bond dissociation enthalpy (kJ/mol)
chloro: NCC(CCl)c1ccc(C(F)(F)F)cc1 | NC[C](CCl)c1ccc(C(F)(F)F)cc1 + [H] | 367.4
H: CC(CN)c1ccc(C(F)(F)F)cc1 | C[C](CN)c1ccc(C(F)(F)F)cc1 + [H] | 369.2
ethyl: CCCC(CN)c1ccc(C(F)(F)F)cc1 | CCC[C](CN)c1ccc(C(F)(F)F)cc1 + [H] | 370.9
fluoromethyl: NCC(CCF)c1ccc(C(F)(F)F)cc1 | NC[C](CCF)c1ccc(C(F)(F)F)cc1 + [H] | 371.1
ethynyl: C#CCC(CN)c1ccc(C(F)(F)F)cc1 | C#CC[C](CN)c1ccc(C(F)(F)F)cc1 + [H] | 372.9
fluoro: NCC(CF)c1ccc(C(F)(F)F)cc1 | NC[C](CF)c1ccc(C(F)(F)F)cc1 + [H] | 375.7

aminomethyl: N#Cc1ccc(C(O)CCN)cc1 | N#Cc1ccc([C](O)CCN)cc1 + [H] | 331.5
methoxymethyl: COCCC(O)c1ccc(C#N)cc1 | COCC[C](O)c1ccc(C#N)cc1 + [H] | 335.1
H: CC(O)c1ccc(C#N)cc1 | C[C](O)c1ccc(C#N)cc1 + [H] | 341.2
4-fluorophenyl: N#Cc1ccc(C(O)Cc2ccc(F)cc2)cc1 | N#Cc1ccc([C](O)Cc2ccc(F)cc2)cc1 + [H] | 344.0
chloromethyl: N#Cc1ccc(C(O)CCCl)cc1 | N#Cc1ccc([C](O)CCCl)cc1 + [H] | 344.9
4-pyridyl: N#Cc1ccc(C(O)Cc2ccncc2)cc1 | N#Cc1ccc([C](O)Cc2ccncc2)cc1 + [H] | 346.3